Reaction enthalpies from bond strengths (computed, gas phase, 298.15 K, bond dissociation enthalpies in kJ/mol, from a machine-learned potential, ±2 kJ/mol)

COCC(C)(C)O + ClCl (chlorine) -> COC(Cl)C(C)(C)O + Cl (hydrogen chloride); broken C-H in COCC(C)(C)O 404.1, Cl-Cl in ClCl (chlorine) 242.0; formed C-Cl in COC(Cl)C(C)(C)O 357.9, H-Cl in Cl (hydrogen chloride) 431.1; ΔH 646.1 - 789.0 = -142.9 kJ/mol

OC(S)c1cccs1 + Cl (hydrogen chloride) -> SC(Cl)c1cccs1 + O (water); broken C-O in OC(S)c1cccs1 325.1, Cl-H in Cl (hydrogen chloride) 431.1; formed C-Cl in SC(Cl)c1cccs1 265.8, O-H in O (water) 496.4; ΔH 756.2 - 762.2 = -6.0 kJ/mol